Electron affinities of radicals, calculated (isolated molecules, 298.15 K, machine-learned potential, ±2 kJ/mol)

radical: anion; electron affinity (kJ/mol)
C=CC([N]C=C[N+](=O)[O-])P(C)C: C=CC([N-]C=C[N+](=O)[O-])P(C)C; 290.5
C=CC([N]C=C[SiH3])C(C)C: C=CC([N-]C=C[SiH3])C(C)C; 189.7
C=CC([N]C=C[SiH3])[N+](=O)[O-]: C=CC([N-]C=C[SiH3])[N+](=O)[O-]; 260.0
C=CC([N]C=Cc1ccc(Cl)cc1)c1cccs1: C=CC([N-]C=Cc1ccc(Cl)cc1)c1cccs1; 201.4